Bonds broken and formed (computed, gas phase, 298.15 K, bond dissociation enthalpies in kcal/mol, from a machine-learned potential, ±0.5 kcal/mol)

NC(=O)c1ccncn1 + water, O → hydroxylamine, NO + O=Cc1ccncn1: ΔH 67.3 kcal/mol
  broken: N-C in NC(=O)c1ccncn1 106.2, O-H in water, O 118.6
  formed: N-O in hydroxylamine, NO 63.6, C-H in O=Cc1ccncn1 93.9

CCc1ccc(C(=O)O)o1 + hydrogen sulfide, S → O=C(O)c1ccc(S)o1 + ethane, CC: ΔH 8.0 kcal/mol
  broken: C-C in CCc1ccc(C(=O)O)o1 112.5, S-H in hydrogen sulfide, S 90.9
  formed: C-S in O=C(O)c1ccc(S)o1 94.4, C-H in ethane, CC 101.0

O=[N+]([O-])c1cnc(CO)cn1 + hydrogen peroxide, OO → OCO + O=[N+]([O-])c1cnc(O)cn1: ΔH -66.6 kcal/mol
  broken: C-C in O=[N+]([O-])c1cnc(CO)cn1 98.3, O-O in hydrogen peroxide, OO 50.1
  formed: C-O in OCO 98.7, C-O in O=[N+]([O-])c1cnc(O)cn1 116.3

CCCC(C)OC + hydrogen peroxide, OO → ethanol, CCO + COC(C)CO: ΔH -51.2 kcal/mol
  broken: C-C in CCCC(C)OC 89.7, O-O in hydrogen peroxide, OO 50.1
  formed: C-O in ethanol, CCO 93.9, C-O in COC(C)CO 97.1

O=C(O)[SiH2]OCCl + hydrogen sulfide, S → O=C(O)[SiH2]OC(S)Cl + hydrogen, [H][H]: ΔH 12.6 kcal/mol
  broken: C-H in O=C(O)[SiH2]OCCl 97.0, S-H in hydrogen sulfide, S 90.9
  formed: C-S in O=C(O)[SiH2]OC(S)Cl 71.2, H-H in hydrogen, [H][H] 104.1

CC(=O)CC=NCS + hydrogen fluoride, F → CC(=O)CF + C=NCS: ΔH 18.7 kcal/mol
  broken: C-C in CC(=O)CC=NCS 84.8, F-H in hydrogen fluoride, F 136.3
  formed: C-F in CC(=O)CF 104.7, C-H in C=NCS 97.7

CCC(=O)CCC(=O)F + hydrogen peroxide, OO → O=C(F)CCO + propionic acid, CCC(=O)O: ΔH -69.8 kcal/mol
  broken: C-C in CCC(=O)CCC(=O)F 85.2, O-O in hydrogen peroxide, OO 50.1
  formed: C-O in O=C(F)CCO 95.7, C-O in propionic acid, CCC(=O)O 109.4

CC(=O)C1CCC(Cl)CC1 + ammonia, N → CC(=O)C1CCC(Cl)CC1N + hydrogen, [H][H]: ΔH 14.7 kcal/mol
  broken: C-H in CC(=O)C1CCC(Cl)CC1 99.2, N-H in ammonia, N 107.2
  formed: C-N in CC(=O)C1CCC(Cl)CC1N 87.6, H-H in hydrogen, [H][H] 104.1